**Reaction thermochemistry (computed, gas phase, 298.15 K, ±2 kJ/mol)**

{"reaction": "CC(=O)C(O)C1CC1Br → CC(=O)C(O)C1C=C1 + Br", "type": "loss of hydrogen bromide", "reaction_enthalpy_kj_per_mol": 169.9, "gibbs_energy_of_reaction_kj_per_mol": 122.1}
{"reaction": "CC(=O)C(O)C1CC1Br + Cl → CC(=O)C(O)C1CC1Cl + Br", "type": "exchange of bromine for chlorine", "reaction_enthalpy_kj_per_mol": 8.2, "gibbs_energy_of_reaction_kj_per_mol": 7.2}